Geometry (calculated, gas phase, Å, at the energy minimum):

29
C9H14N2O3S
H -2.5125 2.3299 -1.1286
H 0.3444 -3.3850 1.9606
C 0.7749 -2.9287 1.0747
C -0.9246 0.1483 -1.8094
C 0.2166 0.6353 0.2565
O 0.4860 -1.5418 1.1627
C -1.5827 2.2116 -0.5854
H 0.8930 1.3601 -0.1915
C -2.3403 0.0590 0.2262
C 2.2805 -0.7778 -0.2202
C -1.1406 0.7763 -0.4294
H 2.7650 -1.7244 -0.4430
H -1.2601 -0.7567 1.7514
H -0.0371 3.2156 0.4637
H -0.3245 0.8065 -2.4353
O 4.3067 0.0374 -0.4441
N -2.1743 -0.4277 1.4825
H 0.3149 -3.3654 0.1866
C -0.9526 3.2826 -0.1065
H -1.8684 -0.0780 -2.2994
H 4.7017 0.9109 -0.3964
H -1.3551 4.2708 -0.2745
N 2.9574 0.2978 -0.1802
S -0.0318 -1.4016 -1.5072
C 0.7962 -0.7583 0.0176
O -3.4083 0.0313 -0.3570
H 1.8489 -3.1158 1.0678
H 0.1899 0.8336 1.3269
H -2.9634 -0.9459 1.8311
SMILES: C=C[C@@]1(C(N)=O)CS[C@](/C=N/O)(OC)C1

23
C7H12N2OS
C -0.3361 -0.3681 0.2125
H 1.2472 0.1838 1.6215
H 2.4694 1.0404 -2.4610
H 2.0349 1.2036 -0.9040
H -0.4815 2.4487 0.4914
C -1.0760 -1.3665 1.1235
H 1.4882 -1.4928 -0.2342
H 1.1484 -0.8092 -2.7964
H -1.9071 1.1000 -0.2527
C 0.9826 -0.2206 -1.8975
H -1.9707 -1.4838 2.9435
H 0.9027 2.5610 1.7058
C 0.4504 0.6249 1.0299
H 0.0368 -1.9941 -1.1099
C 0.2706 1.9448 1.0820
N -1.4471 -0.8831 2.3339
S -0.5267 0.8105 -2.2103
H -1.1970 0.0416 2.6282
N 2.1940 0.5239 -1.6365
C 0.5912 -1.1341 -0.7384
H -2.1254 -0.4996 -0.9757
O -1.3577 -2.4897 0.7550
C -1.3910 0.2586 -0.7106
SMILES: C=C[C@@]1(C(N)=O)CS[C@@H](N)C1

23
C7H12N2OS
N -3.0557 0.6604 1.0855
H -3.9347 0.4230 0.6478
C -1.9462 0.0993 0.3643
C -0.6277 0.3635 1.0726
N 2.9418 0.0950 0.1430
H -0.5813 1.4059 1.3899
C 0.4255 -2.0154 -1.3230
C 0.4993 0.1065 0.0738
H 0.6035 0.5620 -2.0736
S -1.6957 0.7739 -1.3487
C 0.6197 -1.3758 -0.1703
C 1.8169 0.6974 0.5999
H 0.1436 -1.4977 -2.2287
H 3.8296 0.4746 0.4153
H 0.5182 -3.0906 -1.3765
H -2.9878 1.6701 1.1045
O 1.8445 1.6712 1.3266
H 0.3737 1.9628 -1.0181
H -2.1183 -0.9704 0.2584
H 0.8658 -1.9556 0.7147
H -0.5406 -0.2633 1.9605
H 2.8984 -0.7158 -0.4445
C 0.1075 0.9191 -1.1733
SMILES: C=C[C@@]1(C(N)=O)CS[C@H](N)C1

32
C10H16N2O3S
C 1.2526 1.1178 -0.3488
C -2.0266 2.2679 0.9021
H -1.3446 3.2878 -0.7227
C -0.0085 0.9698 3.2878
C 0.2537 -1.0992 0.3480
C -0.7298 1.4337 0.9102
H 0.5228 1.2800 4.1757
H 0.5800 2.6456 2.1639
H 1.7952 1.6106 -1.1544
C 1.0724 -0.3498 -0.7132
H 1.0783 -2.1949 -2.6656
C -0.0996 -2.5076 -0.1379
H -2.9085 3.7680 -0.1202
H 1.8412 1.1672 0.5693
H -0.3532 -1.5027 -3.4291
H 2.9299 -0.5075 -1.5088
S -1.3226 -0.2793 0.7324
C 0.1401 -1.6598 -2.4729
H 0.8526 -1.1461 1.2578
N -2.0490 3.2627 -0.0089
H -0.7675 -2.9840 0.5810
C -0.7341 -2.4591 -1.5247
H -1.7157 -1.9907 -1.4661
C 0.0230 1.7144 2.1875
N 2.4088 -0.9053 -0.7372
H 0.8093 -3.1154 -0.1633
O 0.0397 1.8283 -0.2090
O 0.4174 -0.3592 -1.9731
H -0.5791 0.0524 3.3223
O -2.9173 2.0308 1.6907
H 2.4049 -1.9078 -0.8558
H -0.8658 -3.4684 -1.9171
SMILES: C=C[C@@]1(C(N)=O)OC[C@]2(N)OCCC[C@@H]2S1

32
C10H16N2O3S
C -0.5000 -0.8639 0.4656
C 1.1138 0.1720 -1.1240
C -0.1414 1.8056 0.1080
C -1.2349 1.9601 -0.9796
N -0.7565 2.4611 -2.1432
C 0.7091 -3.3377 -0.2315
H -1.8753 3.8789 0.6864
S -0.6532 0.6598 1.4256
C -0.8349 -2.0927 1.2960
H -1.4277 -3.3001 -0.3858
H -0.1591 -2.1568 2.1497
O -2.4025 1.6957 -0.7926
H 0.7960 -4.1303 -0.9709
H 1.7691 -0.2805 1.5547
H -0.8144 -4.2366 0.9758
H 1.1113 3.2689 1.1283
H 2.0987 0.0821 -1.5790
C 0.0931 3.1286 0.7889
O 1.0965 1.4468 -0.4848
H 2.8255 -0.9458 0.4942
H -1.8547 -2.0180 1.6738
H 0.3553 0.1191 -1.9094
H -1.4143 2.7111 -2.8576
C -0.8552 4.0347 1.0117
H -0.6276 4.9482 1.5402
N 1.9039 -1.0428 0.9018
C -0.6712 -3.3201 0.4015
H -1.2058 -0.7977 -0.3667
H 0.2054 2.7321 -2.2218
O 0.9738 -2.1306 -0.9498
H 1.4737 -3.4776 0.5342
C 0.9036 -0.9734 -0.1397
SMILES: C=C[C@@]1(C(N)=O)OC[C@]2(N)OCCC[C@H]2S1

31
C8H11N7O5
C 0.5804 -0.0967 -0.3397
H 2.2052 -0.9456 -2.2795
H -0.2028 2.1223 1.2412
O -5.9488 0.0514 0.6924
C -0.2341 -0.1243 0.9755
N -4.9904 0.5201 1.2784
H -0.9364 0.8846 -1.6191
H 4.6625 -0.9915 -1.0410
N 3.9821 -0.2696 -0.8404
O 0.4528 1.1196 2.8726
H 1.9246 1.9733 -1.5136
H 0.0070 -1.5852 -1.8711
C 0.0959 0.9606 -1.2986
O -5.0090 1.3293 2.1894
N 2.0800 -1.5297 -1.4578
H 2.8797 -1.5766 0.4493
C 2.7644 -0.8765 -0.3842
H 0.5054 2.6097 -2.5290
C -3.6819 0.0667 0.8426
C 0.6874 -1.4846 -1.0329
C 0.0130 1.1803 1.7562
N -1.6773 -0.1724 0.6846
N -2.5662 0.4821 1.4100
O 0.1125 -1.1988 1.7601
N -2.2069 -0.9419 -0.2581
H 0.3546 -0.8292 2.6253
C 0.8873 1.9031 -1.8069
H 4.3631 0.3085 -0.1030
O 1.9041 0.1834 0.0812
H 0.4947 -2.2779 -0.3150
N -3.5030 -0.7942 -0.1688
SMILES: C=C[C@@]1([C@@](O)(C=O)n2nnc([N+](=O)[O-])n2)CN[C@@H](N)O1